# Geometry and vibrations of C[Si](C)(C)[C@H]1CCC[C@H]2C[C@H](C=O)N[C@]21Cc1ccncn1, C17H27N3OSi (computed, isolated molecules, Å, at the energy minimum)

49
C[Si](C)(C)[C@H]1CCC[C@H]2C[C@H](C=O)N[C@]21Cc1ccncn1 C17H27N3OSi
H 0.319 -3.182 -1.792
H -0.130 2.432 -1.664
H -2.409 -0.360 1.314
O 1.703 1.653 3.216
H 2.934 -0.285 -2.758
C -1.369 3.975 1.202
N 0.955 0.220 0.936
C -0.339 -0.460 0.711
H 1.467 2.184 -0.950
H 0.220 -1.244 3.376
C 2.069 0.504 3.130
H 2.259 -1.803 -2.181
C -2.868 3.108 -0.238
H -1.273 0.177 2.564
H -0.175 -1.276 -3.941
C -1.084 2.705 1.681
C 0.811 -1.572 2.520
H 0.881 -3.711 0.796
C -1.761 1.634 1.099
H 1.392 -2.440 2.828
H -1.485 0.195 -0.988
C -1.296 -1.908 -1.123
Si 0.628 0.085 -2.006
H -0.869 4.846 1.607
C -0.691 -0.537 -0.795
H 2.643 -0.835 1.630
H -0.360 2.556 2.468
C -0.302 -3.050 -0.904
C 0.834 1.936 -1.801
H -3.606 3.267 -1.013
H 0.532 0.243 -4.479
H 2.711 0.059 3.911
H -1.669 -1.923 -2.147
C -0.098 -0.212 -3.712
H -1.030 -2.309 1.638
H 1.523 -2.297 -0.014
H -2.171 -2.064 -0.484
H 2.814 -0.582 -1.022
N -2.670 1.845 0.135
C 2.313 -0.733 -1.978
C -0.087 -1.861 1.319
C 0.597 -2.776 0.310
H 0.846 1.209 1.123
C -1.498 0.213 1.496
H 1.295 2.362 -2.695
C 1.698 -0.421 2.007
N -2.262 4.197 0.235
H -0.847 -3.984 -0.764
H -1.096 0.221 -3.803

Vibrational wavenumbers, cm⁻¹: 34, 46, 56, 60, 80, 92, 106, 112, 133, 144, 165, 178, 186, 188, 204, 206, 221, 225, 232, 238, 246, 279, 310, 323, 365, 377, 389, 423, 457, 471, 538, 564, 611, 618, 646, 661, 663, 679, 689, 692, 698, 726, 732, 761, 778, 783, 813, 838, 846, 854, 860, 863, 873, 884, 886, 910, 924, 958, 985, 989, 995, 1008, 1014, 1025, 1039, 1059, 1074, 1081, 1108, 1122, 1124, 1148, 1173, 1186, 1188, 1212, 1230, 1232, 1254, 1268, 1272, 1275, 1282, 1287, 1291, 1298, 1310, 1332, 1336, 1339, 1345, 1353, 1369, 1371, 1390, 1400, 1413, 1420, 1458, 1461, 1462, 1465, 1470, 1474, 1476, 1480, 1493, 1503, 1506, 1508, 1515, 1598, 1629, 1770, 2937, 2970, 3006, 3014, 3020, 3022, 3024, 3035, 3041, 3045, 3048, 3058, 3072, 3083, 3096, 3096, 3100, 3100, 3103, 3103, 3108, 3120, 3123, 3178, 3184, 3209, 3529
Zero-point energy: 1102 kJ/mol
Entropy at 298.15 K (vibrations below 60 cm^-1 counted as 60): 656.6 J/(mol K)
Rotational constants (GHz): 0.326, 0.259, 0.198